**Electron affinities of radicals (computed, gas phase, 298.15 K, from a machine-learned potential, ±0.6 kcal/mol)**

radical	anion	electron affinity (kcal/mol)
COP(=O)(OC)c1cccc(CC[NH])c1	COP(=O)(OC)c1cccc(CC[NH-])c1	32.6
[CH2]S(=O)Cc1cccc(P(C)C)c1	[CH2-]S(=O)Cc1cccc(P(C)C)c1	46.6
CP(C)c1cccc([CH]C(N)=O)c1	CP(C)c1cccc([CH-]C(N)=O)c1	46.7
COc1cccc(C[CH]C(C)=O)c1	COc1cccc(C[CH-]C(C)=O)c1	46.8
CP(C)c1cccc([CH]S(C)=O)c1	CP(C)c1cccc([CH-]S(C)=O)c1	47.1
[CH2]C(=O)CCc1cccc(OC)c1	[CH2-]C(=O)CCc1cccc(OC)c1	50.0
CS(=O)(=O)[CH]c1cccc(C2CO2)c1	CS(=O)(=O)[CH-]c1cccc(C2CO2)c1	55.6
[CH2]S(=O)(=O)Cc1cccc(C2CO2)c1	[CH2-]S(=O)(=O)Cc1cccc(C2CO2)c1	56.4
COP(=O)(OC)c1cccc([CH]C(=O)O)c1	COP(=O)(OC)c1cccc([CH-]C(=O)O)c1	56.7
CP(C)c1cccc(CC([NH])=O)c1	CP(C)c1cccc(CC([NH-])=O)c1	71.2
COP(=O)(OC)c1cccc(CC([O])=O)c1	COP(=O)(OC)c1cccc(CC(=O)[O-])c1	90.1